## Electron affinities of radicals, calculated (isolated molecules, 298.15 K, ±3 kJ/mol)

radical	anion	electron affinity (kJ/mol)
C#Cc1cccc2ccc(C([CH2])=O)cc12	C#Cc1cccc2ccc(C([CH2-])=O)cc12	211
[C]#Cc1cccc2ccc(C3CC3)cc12	[C-]#Cc1cccc2ccc(C3CC3)cc12	310
[C]#Cc1cccc2ccc(C(=O)OC)cc12	[C-]#Cc1cccc2ccc(C(=O)OC)cc12	331
[C]#Cc1cccc2ccc(C(F)(F)F)cc12	[C-]#Cc1cccc2ccc(C(F)(F)F)cc12	340
[C]#Cc1cccc2ccc(C(C)=O)cc12	[C-]#Cc1cccc2ccc(C(C)=O)cc12	341